Geometry (calculated, gas phase, Å, at the energy minimum)

O=C=C(O)CC1CCC1, C7H10O2

Rotational constants (GHz): 3.105, 0.879, 0.792

19
O=C=C(O)CC1CCC1 C7H10O2
O 0.3333 2.4595 3.0519
C -0.3028 1.7558 2.3719
C -1.0041 0.9383 1.6063
O -2.2349 1.3892 1.1315
C -0.4519 -0.3600 1.1071
C -0.2379 -0.3494 -0.3942
C 0.4595 -1.5609 -1.0525
C 1.1768 -0.5694 -1.9948
C 0.8784 0.5480 -0.9704
H -2.9260 0.9815 1.6592
H 0.4984 -0.5606 1.6091
H -1.1325 -1.1732 1.3823
H -1.1807 -0.1376 -0.9003
H 1.1638 -2.0224 -0.3585
H -0.1638 -2.3349 -1.4949
H 0.6105 -0.4215 -2.9128
H 2.2158 -0.7675 -2.2459
H 0.6042 1.5318 -1.3428
H 1.6938 0.6532 -0.2522

O=C=C(O)C[C@H]1CO1, C5H6O3

Rotational constants (GHz): 3.747, 1.389, 1.266

14
O=C=C(O)C[C@H]1CO1 C5H6O3
O 3.0689 -0.7956 -0.9886
C 2.1903 -0.2041 -0.4962
C 1.2034 0.5131 0.0118
O 1.3383 1.0278 1.2895
C -0.0453 0.7985 -0.7584
C -1.2537 0.1010 -0.1779
C -1.1790 -1.2417 0.3890
O -1.2433 -0.0889 1.2463
H 0.5749 0.6953 1.7800
H -0.2175 1.8773 -0.7439
H 0.0681 0.5005 -1.8026
H -2.2138 0.4329 -0.5570
H -2.0649 -1.8615 0.4076
H -0.2264 -1.7546 0.4004

O=C=C(O)CC=O, C4H4O3

Rotational constants (GHz): 5.328, 1.672, 1.498

11
O=C=C(O)CC=O C4H4O3
O -1.6593 -1.4620 -2.2245
C -0.8831 -1.1171 -1.4257
C -0.0289 -0.7594 -0.4826
O 1.2909 -1.1641 -0.5867
C -0.4417 0.0625 0.6896
C 0.3617 1.3341 0.7999
O 1.2520 1.6333 0.0400
H 1.8027 -0.3593 -0.7331
H -1.5006 0.3277 0.6466
H -0.3000 -0.4865 1.6280
H 0.1063 1.9907 1.6484